Calculated conformers (gas phase, atoms numbered as in the SMILES, hydrogens last, machine-learned potential, ±0.004 eV)

NCCCC(F)(F)F:

conformer: shape, relative energy (eV)
- 1: H9-N1-C2-C3 172°; N1-C2-C3-C4 -61°; C2-C3-C4-C5 179°; C3-C4-C5-F6 -59°, 0.000
- 2: H9-N1-C2-C3 -59°; N1-C2-C3-C4 180°; C2-C3-C4-C5 180°; C3-C4-C5-F6 -60°, 0.033
- 3: H9-N1-C2-C3 64°; N1-C2-C3-C4 178°; C2-C3-C4-C5 179°; C3-C4-C5-F6 -60°, 0.036
- 4: H9-N1-C2-C3 77°; N1-C2-C3-C4 -62°; C2-C3-C4-C5 -176°; C3-C4-C5-F6 -60°, 0.040
- 5: H9-N1-C2-C3 -65°; N1-C2-C3-C4 64°; C2-C3-C4-C5 178°; C3-C4-C5-F6 60°, 0.047

NCCC[C@H]1CO1:

- 1: H8-N1-C2-C3 163°; N1-C2-C3-C4 56°; C2-C3-C4-C5 55°; C3-C4-C5-C6 -152°, 0.000
- 2: H8-N1-C2-C3 177°; N1-C2-C3-C4 -62°; C2-C3-C4-C5 179°; C3-C4-C5-C6 -142°, 0.050
- 3: H8-N1-C2-C3 179°; N1-C2-C3-C4 -56°; C2-C3-C4-C5 -56°; C3-C4-C5-C6 -135°, 0.051
- 4: H8-N1-C2-C3 59°; N1-C2-C3-C4 179°; C2-C3-C4-C5 179°; C3-C4-C5-C6 -144°, 0.054
- 5: H8-N1-C2-C3 179°; N1-C2-C3-C4 -59°; C2-C3-C4-C5 -62°; C3-C4-C5-C6 98°, 0.055

NCCCCCO:

- 1: H8-N1-C2-C3 57°; N1-C2-C3-C4 47°; C2-C3-C4-C5 66°; C3-C4-C5-C6 -72°; C4-C5-C6-O7 -47°; hydrogen bond O7-H···N1 1.98 Å, 0.000
- 2: H8-N1-C2-C3 -62°; N1-C2-C3-C4 -178°; C2-C3-C4-C5 -179°; C3-C4-C5-C6 -178°; C4-C5-C6-O7 -63°, 0.098
- 3: H8-N1-C2-C3 -76°; N1-C2-C3-C4 63°; C2-C3-C4-C5 179°; C3-C4-C5-C6 59°; C4-C5-C6-O7 58°, 0.108
- 4: H8-N1-C2-C3 -69°; N1-C2-C3-C4 -64°; C2-C3-C4-C5 179°; C3-C4-C5-C6 -179°; C4-C5-C6-O7 -177°, 0.110
- 5: H8-N1-C2-C3 -71°; N1-C2-C3-C4 64°; C2-C3-C4-C5 176°; C3-C4-C5-C6 179°; C4-C5-C6-O7 64°, 0.111

NCCCCc1ccccc1:

- 1: H12-N1-C2-C3 -59°; N1-C2-C3-C4 -180°; C2-C3-C4-C5 179°; C3-C4-C5-C6 63°; C4-C5-C6-C7 -105°, 0.000
- 2: H12-N1-C2-C3 172°; N1-C2-C3-C4 64°; C2-C3-C4-C5 177°; C3-C4-C5-C6 -179°; C4-C5-C6-C7 -87°, 0.005
- 3: H12-N1-C2-C3 -175°; N1-C2-C3-C4 64°; C2-C3-C4-C5 -179°; C3-C4-C5-C6 -64°; C4-C5-C6-C7 -73°, 0.006
- 4: H12-N1-C2-C3 -180°; N1-C2-C3-C4 55°; C2-C3-C4-C5 60°; C3-C4-C5-C6 59°; C4-C5-C6-C7 -113°, 0.007
- 5: H12-N1-C2-C3 62°; N1-C2-C3-C4 -63°; C2-C3-C4-C5 -178°; C3-C4-C5-C6 -179°; C4-C5-C6-C7 91°, 0.014